## Reaction enthalpies from bond strengths, calculated (isolated molecules, 298.15 K, bond dissociation enthalpies in kJ/mol, ±2 kJ/mol)

COC(=O)c1ccc(C#N)cc1 + [H][H] → COC(=O)c1ccccc1 + C#N; broken C-C in COC(=O)c1ccc(C#N)cc1 556.0, H-H in [H][H] 435.4; formed C-H in COC(=O)c1ccccc1 471.9, C-H in C#N 528.3; ΔH 991.4 - 1000.2 = -8.8 kJ/mol

CCc1nc(N(C)C)c(C(=O)Nc2cnc[nH]2)c(O)c1CC + ClCl → CCc1c(C(C)Cl)nc(N(C)C)c(C(=O)Nc2cnc[nH]2)c1O + Cl; broken C-H in CCc1nc(N(C)C)c(C(=O)Nc2cnc[nH]2)c(O)c1CC 364.4, Cl-Cl in ClCl 242.0; formed C-Cl in CCc1c(C(C)Cl)nc(N(C)C)c(C(=O)Nc2cnc[nH]2)c1O 296.9, H-Cl in Cl 431.1; ΔH 606.4 - 728.0 = -121.6 kJ/mol

NC(=O)c1c[nH]c2cc(F)ccc12 + Cl → NC(=O)Cl + Fc1ccc2cc[nH]c2c1; broken C-C in NC(=O)c1c[nH]c2cc(F)ccc12 457.0, Cl-H in Cl 431.1; formed C-Cl in NC(=O)Cl 353.2, C-H in Fc1ccc2cc[nH]c2c1 502.0; ΔH 888.1 - 855.2 = 32.9 kJ/mol

CC(C)c1cccc(C(=O)NCN)c1 + S → CC(C)c1cccc(C(=O)NCS)c1 + N; broken C-N in CC(C)c1cccc(C(=O)NCN)c1 345.8, S-H in S 380.5; formed C-S in CC(C)c1cccc(C(=O)NCS)c1 288.3, N-H in N 448.6; ΔH 726.3 - 736.9 = -10.6 kJ/mol